Calculated positions (Å), displacements from the relaxed shape (Å), forces (kcal/mol/Å, ±0.2) and work on the way back, half of force times distance (kcal/mol), distorted molecules. Atoms in the order of the SMILES, hydrogens last

COCC(=O)/C=C/[C@@H](O)CCO:

Positions:
C1 -0.048 -1.578 2.430
O2 0.578 -2.057 1.274
C3 -0.278 -2.802 0.449
C4 -1.321 -1.986 -0.193
O5 -2.519 -2.404 -0.162
C6 -1.022 -0.749 -0.878
C7 0.164 -0.226 -1.136
C8 0.477 0.997 -1.866
O9 -0.629 1.654 -2.327
C10 1.362 1.877 -1.006
C11 0.745 2.243 0.389
O12 -0.527 2.879 0.107
H13 -0.453 -2.377 2.970
H14 0.666 -1.035 3.022
H15 -0.855 -0.899 2.123
H16 -0.708 -3.596 1.022
H17 0.395 -3.201 -0.359
H18 -1.966 -0.201 -1.295
H19 1.030 -0.809 -0.756
H20 1.015 0.783 -2.732
H21 -1.022 2.163 -1.620
H22 2.318 1.391 -0.798
H23 1.549 2.868 -1.496
H24 0.581 1.301 0.966
H25 1.397 2.849 0.965
H26 -0.966 3.009 0.985

Displacements:
C1 0.011 -0.013 0.022
O2 -0.045 -0.020 0.009
C3 -0.053 -0.004 0.017
C4 0.041 0.008 0.008
O5 -0.018 0.012 -0.037
C6 0.046 -0.012 0.031
C7 -0.004 0.055 0.000
C8 -0.004 -0.001 -0.009
O9 0.038 -0.007 0.008
C10 0.013 -0.030 -0.029
C11 0.010 0.023 0.018
O12 -0.016 -0.006 -0.039
H13 0.028 0.017 -0.012
H14 -0.002 0.002 0.004
H15 0.014 -0.018 -0.015
H16 -0.017 0.022 0.036
H17 -0.008 0.012 -0.002
H18 -0.036 -0.005 -0.018
H19 0.005 0.026 0.011
H20 -0.053 0.041 0.011
H21 -0.003 -0.011 -0.021
H22 0.004 -0.035 0.008
H23 0.018 0.034 0.026
H24 0.009 0.003 0.032
H25 -0.008 -0.015 0.020
H26 -0.005 0.013 0.000

Forces:
C1 -8.7 27.7 -29.0
O2 27.0 4.3 -3.1
C3 46.0 -6.8 -11.5
C4 -89.5 -21.0 -2.4
O5 62.0 22.1 -1.9
C6 -67.0 42.4 -31.1
C7 35.5 -49.6 21.6
C8 -1.1 21.6 27.5
O9 -33.0 16.3 -22.4
C10 6.0 41.6 34.6
C11 -21.6 -45.2 -35.0
O12 1.9 1.5 43.2
H13 -16.0 -27.7 24.6
H14 8.4 2.7 3.2
H15 -0.9 0.7 8.7
H16 -11.8 -15.1 1.7
H17 -16.1 2.1 16.4
H18 40.9 -25.5 20.4
H19 -9.1 13.5 -6.4
H20 27.2 -17.8 -32.9
H21 -1.3 3.1 8.5
H22 0.1 0.7 -4.2
H23 -1.6 -23.2 1.1
H24 -0.7 13.4 -8.4
H25 13.0 20.4 7.8
H26 10.4 -2.2 -30.9

Work:
C1 0.5
O2 0.7
C3 1.3
C4 1.9
O5 0.4
C6 2.3
C7 1.4
C8 0.1
O9 0.8
C10 1.1
C11 0.9
O12 0.9
H13 0.6
H14 0.0
H15 0.1
H16 0.0
H17 -0.1
H18 0.9
H19 -0.1
H20 1.3
H21 0.1
H22 0.0
H23 0.4
H24 0.1
H25 0.1
H26 0.0

Sum of the work: 15.8 kcal/mol. Energy above the relaxed shape: 16.0 kcal/mol

C=COCC(=C)CC(=O)O:

Positions:
C1 -2.073 0.273 -2.681
C2 -0.559 0.012 -2.502
O3 0.106 0.164 -1.377
C4 -0.536 0.720 -0.322
C5 0.476 0.806 0.885
C6 0.690 2.000 1.492
C7 1.368 -0.333 0.954
C8 0.591 -1.488 1.466
O9 -0.566 -1.659 1.705
O10 1.413 -2.612 1.765
H11 -2.433 0.000 -3.518
H12 -2.591 0.584 -1.709
H13 -0.038 -0.240 -3.253
H14 -1.241 -0.034 -0.089
H15 -1.033 1.749 -0.446
H16 1.287 2.003 2.491
H17 0.079 2.744 1.308
H18 2.149 -0.251 1.819
H19 1.819 -0.775 0.042
H20 0.837 -3.446 2.070

Displacements:
C1 -0.123 0.020 -0.059
C2 0.074 -0.051 0.033
O3 -0.054 -0.088 0.077
C4 -0.034 0.023 -0.048
C5 -0.043 0.016 0.069
C6 0.032 0.097 -0.044
C7 0.001 0.089 -0.103
C8 0.004 0.128 -0.074
O9 0.033 0.004 -0.036
O10 0.015 0.063 0.028
H11 0.001 -0.052 0.047
H12 -0.032 -0.007 0.091
H13 0.008 0.037 0.123
H14 0.038 -0.012 -0.085
H15 -0.070 0.078 0.006
H16 -0.082 0.042 0.142
H17 0.020 -0.034 -0.023
H18 0.005 -0.036 0.027
H19 -0.054 -0.054 -0.096
H20 0.004 -0.051 0.027

Forces:
C1 198.1 25.5 200.1
C2 -248.9 66.0 83.0
O3 54.5 10.6 -37.6
C4 -4.1 37.7 73.6
C5 -8.2 61.2 -65.0
C6 65.9 -119.4 70.9
C7 36.7 -49.9 63.8
C8 3.9 -101.3 37.3
O9 -22.9 31.0 -9.8
O10 -21.9 -24.7 3.3
H11 -66.2 -36.5 -130.7
H12 8.2 -12.8 -48.7
H13 90.6 -47.4 -122.1
H14 -35.4 -5.8 22.0
H15 18.0 -34.2 -9.4
H16 -15.9 6.1 -50.2
H17 -64.1 87.1 -19.1
H18 -21.0 5.5 -43.4
H19 0.1 25.8 7.1
H20 32.7 75.3 -25.0

Work:
C1 17.8
C2 9.5
O3 3.4
C4 1.3
C5 1.6
C6 6.3
C7 5.5
C8 7.9
O9 0.1
O10 0.9
H11 2.2
H12 2.3
H13 8.0
H14 1.6
H15 2.0
H16 2.8
H17 1.9
H18 0.7
H19 1.0
H20 2.2

Sum of the work: 79.0 kcal/mol. Energy above the relaxed shape: 80.8 kcal/mol

N#C[C@H]1C=C[C@H](C(N)=O)C=C1:

Positions:
N1 -2.605 -2.452 2.128
C2 -1.899 -1.573 1.826
C3 -1.280 -0.393 1.321
C4 0.289 -0.840 1.221
C5 1.101 -0.633 0.246
C6 0.659 -0.232 -1.038
C7 1.185 0.983 -1.501
N8 1.663 1.698 -0.593
O9 1.362 1.185 -2.677
C10 -0.806 0.175 -1.086
C11 -1.798 -0.035 -0.140
H12 -1.420 0.415 1.830
H13 0.570 -1.132 2.213
H14 2.183 -0.917 0.403
H15 0.836 -0.996 -1.839
H16 1.516 1.658 0.383
H17 2.093 2.805 -1.003
H18 -1.458 0.333 -2.003
H19 -2.553 0.043 0.109

Displacements:
N1 -0.005 -0.003 -0.167
C2 0.090 -0.006 -0.038
C3 -0.073 0.051 0.001
C4 0.027 -0.062 -0.137
C5 0.044 0.053 -0.047
C6 0.061 0.008 0.021
C7 -0.104 -0.046 0.075
N8 -0.141 -0.150 0.034
O9 0.028 -0.089 0.086
C10 0.077 0.173 0.028
C11 -0.107 0.050 -0.080
H12 -0.022 0.016 -0.162
H13 -0.085 -0.009 -0.092
H14 0.082 0.037 0.008
H15 -0.019 0.003 -0.037
H16 -0.159 -0.001 0.035
H17 -0.079 0.070 -0.085
H18 -0.175 0.056 0.079
H19 0.197 -0.059 0.278

Forces:
N1 21.4 11.7 -2.4
C2 -54.6 -21.8 12.2
C3 106.8 -125.8 -129.3
C4 -86.5 34.4 83.3
C5 67.8 -40.4 12.9
C6 -85.4 -46.9 -48.4
C7 40.6 -30.3 -93.0
N8 102.0 228.3 43.2
O9 -8.1 18.4 -45.0
C10 -142.8 -41.6 3.2
C11 610.3 -70.9 -85.5
H12 -13.2 106.6 86.0
H13 16.8 -9.8 3.3
H14 -29.2 8.5 -9.8
H15 -3.6 12.7 16.6
H16 -7.6 -7.6 15.0
H17 -41.5 -107.6 40.0
H18 52.5 6.6 2.7
H19 -545.7 75.5 95.1

Work:
N1 -0.1
C2 2.6
C3 7.2
C4 7.9
C5 -0.1
C6 3.3
C7 4.9
N8 23.6
O9 2.9
C10 9.1
C11 31.0
H12 6.0
H13 0.8
H14 1.1
H15 0.3
H16 -0.9
H17 3.8
H18 4.3
H19 42.8

Sum of the work: 150.3 kcal/mol. Energy above the relaxed shape: 157.1 kcal/mol

C=C[C@@H](N/C=C\CC#N)C1CCC1:

Positions:
C1 0.778 2.235 -1.773
C2 0.288 1.147 -1.395
C3 0.606 0.485 -0.158
N4 -0.728 0.244 0.751
C5 -1.312 1.354 1.180
C6 -2.499 1.598 1.602
C7 -3.587 0.274 1.431
C8 -3.706 -0.434 0.255
N9 -3.712 -0.979 -1.007
C10 1.168 -0.938 -0.495
C11 2.526 -0.929 -1.119
C12 2.840 -2.247 -0.259
C13 1.663 -1.856 0.697
H14 0.343 2.818 -2.728
H15 1.406 2.791 -1.071
H16 -0.535 0.694 -2.049
H17 1.142 0.986 0.292
H18 -1.317 -0.450 0.249
H19 -0.713 2.164 1.271
H20 -2.985 2.208 2.009
H21 -4.668 0.683 1.758
H22 -3.319 -0.519 2.257
H23 0.423 -1.459 -1.070
H24 3.185 -0.095 -0.795
H25 2.577 -1.124 -2.218
H26 3.718 -2.271 0.223
H27 2.690 -3.185 -0.663
H28 2.030 -1.064 1.442
H29 1.014 -2.650 1.153

Displacements:
C1 -0.015 -0.083 -0.002
C2 0.082 -0.027 0.026
C3 0.090 0.062 0.000
N4 -0.059 0.014 0.072
C5 -0.010 0.002 0.006
C6 0.077 0.156 0.017
C7 -0.025 -0.029 -0.104
C8 -0.090 -0.092 0.038
N9 -0.126 -0.121 -0.189
C10 0.051 -0.005 -0.033
C11 0.019 0.053 0.014
C12 0.003 -0.047 -0.017
C13 -0.032 -0.092 -0.007
H14 -0.200 -0.006 -0.036
H15 -0.137 0.015 0.068
H16 0.017 -0.037 0.012
H17 -0.097 -0.013 -0.136
H18 -0.033 0.033 -0.065
H19 -0.052 -0.055 0.012
H20 -0.068 -0.169 0.010
H21 -0.104 0.027 -0.016
H22 -0.003 -0.044 -0.006
H23 0.023 0.070 -0.033
H24 0.088 0.016 0.053
H25 0.026 -0.023 -0.007
H26 -0.123 -0.003 0.051
H27 0.094 -0.051 0.083
H28 -0.028 0.043 -0.053
H29 -0.054 -0.115 0.009

Forces:
C1 20.0 157.4 -69.2
C2 -106.1 -104.7 -24.2
C3 -256.8 -258.8 -142.2
N4 63.6 -49.4 -71.4
C5 10.4 13.7 1.6
C6 16.2 -293.6 -136.2
C7 -12.5 47.2 121.4
C8 1.5 -119.8 -309.5
N9 1.7 105.1 253.1
C10 -33.5 27.0 46.5
C11 33.1 -49.6 -15.5
C12 -60.9 59.1 6.4
C13 6.3 40.9 -2.7
H14 32.8 -33.6 51.7
H15 4.7 0.8 -14.2
H16 29.4 5.7 22.9
H17 223.1 194.6 198.4
H18 9.7 17.8 15.3
H19 57.0 54.1 5.1
H20 -136.8 224.3 131.9
H21 53.1 -20.0 -17.9
H22 -9.1 33.7 -29.2
H23 -5.0 -4.4 -12.5
H24 -12.1 -11.6 -7.8
H25 0.9 14.9 19.5
H26 78.7 0.8 35.4
H27 -12.7 -37.4 -35.7
H28 -10.0 -37.0 -10.4
H29 13.6 22.8 -10.7

Work:
C1 6.6
C2 3.3
C3 19.6
N4 4.8
C5 0.0
C6 23.4
C7 6.8
C8 0.4
N9 30.4
C10 1.7
C11 1.1
C12 1.5
C13 2.0
H14 4.1
H15 0.8
H16 -0.3
H17 25.6
H18 0.4
H19 2.9
H20 13.6
H21 2.9
H22 0.6
H23 0.0
H24 0.8
H25 0.2
H26 3.9
H27 1.1
H28 0.4
H29 1.7

Sum of the work: 160.6 kcal/mol. Energy above the relaxed shape: 165.4 kcal/mol

OCCC[C@@H](O)[C@H](O)[C@H]1CO1:

Positions:
O1 2.164 0.922 -1.862
C2 2.928 0.168 -0.943
C3 2.403 0.225 0.484
C4 1.137 -0.582 0.775
C5 -0.150 -0.052 0.165
O6 -0.181 -0.404 -1.222
C7 -1.381 -0.660 0.838
O8 -1.416 -2.059 0.624
C9 -2.687 -0.045 0.388
C10 -2.879 1.382 0.147
O11 -2.750 0.473 -0.957
H12 1.299 0.495 -1.913
H13 3.931 0.591 -0.969
H14 3.004 -0.878 -1.265
H15 2.249 1.273 0.753
H16 3.192 -0.157 1.139
H17 1.266 -1.617 0.452
H18 0.994 -0.613 1.857
H19 -0.174 1.037 0.270
H20 -1.003 -0.027 -1.570
H21 -1.308 -0.518 1.918
H22 -1.162 -2.198 -0.295
H23 -3.556 -0.634 0.656
H24 -4.163 1.934 0.294
H25 -2.052 2.070 0.268

Displacements:
O1 0.000 0.000 0.000
C2 0.000 0.000 0.000
C3 0.000 0.000 0.000
C4 0.000 0.000 0.000
C5 0.000 0.000 0.000
O6 0.000 0.000 0.000
C7 0.000 0.000 0.000
O8 0.000 0.000 0.000
C9 0.000 0.000 0.000
C10 0.000 0.000 0.000
O11 0.000 0.000 0.000
H12 0.000 0.000 0.000
H13 0.000 0.000 0.000
H14 0.000 0.000 0.000
H15 0.000 0.000 0.000
H16 0.000 0.000 0.000
H17 0.000 0.000 0.000
H18 0.000 0.000 0.000
H19 0.000 0.000 0.000
H20 0.000 0.000 0.000
H21 0.000 0.000 0.000
H22 0.000 0.000 0.000
H23 0.000 0.000 0.000
H24 -0.296 0.127 0.034
H25 0.000 0.000 0.000

Forces:
O1 -0.3 -0.1 0.1
C2 -0.1 0.0 0.0
C3 0.1 -0.5 0.0
C4 0.4 0.5 0.1
C5 -0.3 -0.2 0.8
O6 0.4 -0.3 0.0
C7 0.0 -0.4 -0.1
O8 -0.3 0.6 0.4
C9 -3.9 0.4 2.9
C10 -87.7 28.6 3.3
O11 -1.5 8.0 4.4
H12 0.4 0.2 -0.1
H13 0.1 0.1 -0.1
H14 0.0 0.1 0.1
H15 0.0 -0.1 0.1
H16 -0.3 0.2 -0.2
H17 0.1 -0.3 0.0
H18 -0.1 0.1 -0.1
H19 0.0 0.2 0.0
H20 -0.3 0.2 -0.6
H21 0.1 0.0 0.2
H22 0.2 -0.1 -0.4
H23 -0.1 -0.3 0.0
H24 98.6 -40.9 -10.3
H25 -5.5 4.1 -0.3

Work:
O1 0.0
C2 0.0
C3 0.0
C4 0.0
C5 0.0
O6 0.0
C7 0.0
O8 0.0
C9 0.0
C10 0.0
O11 0.0
H12 0.0
H13 0.0
H14 0.0
H15 0.0
H16 0.0
H17 0.0
H18 0.0
H19 0.0
H20 0.0
H21 0.0
H22 0.0
H23 0.0
H24 17.4
H25 0.0

Sum of the work: 17.4 kcal/mol. Energy above the relaxed shape: 23.6 kcal/mol